Computed isomers (gas phase, 298.15 K)

**C18H29FO (±0.3 kcal/mol)**

isomer: ΔH relative to the lowest isomer listed (kcal/mol)
- C#C[C@]1(COC(C)C)C[C@H]1C[C@@H]1CCCC[C@@H](F)CC1: 2.9
- C#C[C@]1(COC(C)C)C[C@H]1C[C@H]1CCCC[C@@H](F)CC1: 3.2
- C#C[C@]1(COC(C)C)C[C@H]1C[C@@H]1CCCC[C@H](F)CC1: 0.0
- C#C[C@]1(COC(C)C)C[C@H]1C[C@H]1CCCC[C@H](F)CC1: 3.2

**C7H5F3O2S (±0.2 kcal/mol)**

- FC(F)(F)O[C@H]1O[C@H]1c1cccs1: 1.4
- FC(F)(F)O[C@H]1O[C@@H]1c1cccs1: 0.0

**C7H12O4 (±0.5 kcal/mol)**

- CC[C@H](O)CC(=O)CC(=O)O: 0.0
- COC[C@H](O)CC(=O)CC=O: 36.3
- COC(=O)/C=C\[C@H](O)CCO: 25.7
- C=C[C@H](O)[C@H](O)COC(C)=O: 22.1
- COCC(=O)/C=C/[C@H](O)OC: 53.8
- CCC(=O)C[C@H](O)C(=O)OC: 8.9
- COCC(=O)C[C@H](O)[C@@H]1CO1: 59.6
- C=CC[C@H](O)[C@@H](O)CC(=O)O: 13.3

**C9H14F3N (±0.2 kcal/mol)**

- CN(C)[C@H]1C=CCC[C@H]1C(F)(F)F: 2.4
- CN(C)[C@H]1C=CCC[C@@H]1C(F)(F)F: 0.0

**C8H15N (±0.19 kcal/mol)**

- C=C/C=C\N(C)CCC: 4.4
- C=C/C=C/N(C)CCC: 0.0

**C7H14 (±0.3 kcal/mol)**

- CC(C)[C@H]1C[C@@H]1C: 23.3
- CC1CCCCC1: 0.0
- CCCCC1CC1: 27.2
- C=CCCCCC: 21.3